## Calculated conformers (isolated molecules, atoms numbered as in the SMILES, hydrogens last, ±0.1 kcal/mol)

### C#Cc1scc(CO)c1C(=O)[C@]1(NC)CC[C@H]2CCCC[C@H]2C1

conformer: shape, relative energy (kcal/mol)
- 1: C5-C6-C7-O8 -19°; C6-C7-O8-H28 -68°; C6-C9-C10-O11 -67°; C9-C10-C12-N13 156°; C10-C12-N13-C14 -61°, 0.00
- 2: C5-C6-C7-O8 -97°; C6-C7-O8-H28 -60°; C6-C9-C10-O11 -71°; C9-C10-C12-N13 -138°; C10-C12-N13-C14 -163°; hydrogen bond O8-H···O11 2.17 Å, 0.40
- 3: C5-C6-C7-O8 100°; C6-C7-O8-H28 63°; C6-C9-C10-O11 47°; C9-C10-C12-N13 -91°; C10-C12-N13-C14 -61°; hydrogen bond O8-H···O11 2.00 Å, 0.62

### C#Cc1scc(CO)c1C(=O)[C@]1(NC)CC[C@H]2CCCC[C@@H]2C1

- 1: C5-C6-C7-O8 93°; C6-C7-O8-H28 -177°; C6-C9-C10-O11 -78°; C9-C10-C12-N13 -90°; C10-C12-N13-C14 -65°; C10 on C12 equatorial; N13 on C12 axial; C18 on C17 equatorial; C21 on C22 equatorial; C16 on C17 equatorial; C23 on C22 equatorial; hydrogen bond N13-H···O8 2.15 Å, 0.00
- 2: C5-C6-C7-O8 -16°; C6-C7-O8-H28 -67°; C6-C9-C10-O11 40°; C9-C10-C12-N13 146°; C10-C12-N13-C14 -67°; C10 on C12 equatorial; N13 on C12 axial; C18 on C17 equatorial; C21 on C22 equatorial; C16 on C17 equatorial; C23 on C22 equatorial, 0.03
- 3: C5-C6-C7-O8 -147°; C6-C7-O8-H28 43°; C6-C9-C10-O11 -79°; C9-C10-C12-N13 173°; C10-C12-N13-C14 -71°; C10 on C12 equatorial; N13 on C12 axial; C18 on C17 equatorial; C21 on C22 equatorial; C16 on C17 equatorial; C23 on C22 equatorial, 0.31
- 4: C5-C6-C7-O8 -25°; C6-C7-O8-H28 -62°; C6-C9-C10-O11 -114°; C9-C10-C12-N13 -10°; C10-C12-N13-C14 83°; C10 on C12 equatorial; N13 on C12 axial; C18 on C17 equatorial; C21 on C22 equatorial; C16 on C17 equatorial; C23 on C22 equatorial, 1.20
- 5: C5-C6-C7-O8 -97°; C6-C7-O8-H28 -176°; C6-C9-C10-O11 99°; C9-C10-C12-N13 0°; C10-C12-N13-C14 -74°; C10 on C12 equatorial; N13 on C12 axial; C18 on C17 equatorial; C21 on C22 equatorial; C16 on C17 equatorial; C23 on C22 equatorial; hydrogen bond N13-H···O8 2.14 Å, 1.24

### C#Cc1scc(CO)c1C(=O)[C@]1(NC)CC[C@@H]2CCCC[C@H]2C1

- 1: C5-C6-C7-O8 -101°; C6-C7-O8-H28 -63°; C6-C9-C10-O11 -43°; C9-C10-C12-N13 -17°; C10-C12-N13-C14 -61°; hydrogen bond O8-H···O11 1.98 Å, 0.00
- 2: C5-C6-C7-O8 120°; C6-C7-O8-H28 151°; C6-C9-C10-O11 -50°; C9-C10-C12-N13 -10°; C10-C12-N13-C14 -63°, 2.67
- 3: C5-C6-C7-O8 -12°; C6-C7-O8-H28 172°; C6-C9-C10-O11 40°; C9-C10-C12-N13 -89°; C10-C12-N13-C14 -58°, 3.06
- 4: C5-C6-C7-O8 146°; C6-C7-O8-H28 -55°; C6-C9-C10-O11 102°; C9-C10-C12-N13 169°; C10-C12-N13-C14 -68°, 3.40
- 5: C5-C6-C7-O8 8°; C6-C7-O8-H28 -172°; C6-C9-C10-O11 -64°; C9-C10-C12-N13 149°; C10-C12-N13-C14 -57°, 4.98

### C#Cc1scc(CO)c1C(=O)[C@]1(NC)CC[C@@H]2CCCC[C@@H]2C1

- 1: C5-C6-C7-O8 -101°; C6-C7-O8-H28 -56°; C6-C9-C10-O11 -59°; C9-C10-C12-N13 -89°; C10-C12-N13-C14 -65°; C10 on C12 equatorial; N13 on C12 axial; C18 on C17 axial; C21 on C22 equatorial; C16 on C17 equatorial; C23 on C22 axial; hydrogen bond O8-H···O11 2.05 Å, 0.00
- 2: C5-C6-C7-O8 -130°; C6-C7-O8-H28 -90°; C6-C9-C10-O11 45°; C9-C10-C12-N13 -91°; C10-C12-N13-C14 -62°; hydrogen bond O8-H···O11 2.23 Å, 4.38
- 3: C5-C6-C7-O8 -128°; C6-C7-O8-H28 -88°; C6-C9-C10-O11 40°; C9-C10-C12-N13 18°; C10-C12-N13-C14 72°; hydrogen bond O8-H···O11 2.20 Å, 6.32
- 4: C5-C6-C7-O8 15°; C6-C7-O8-H28 69°; C6-C9-C10-O11 -42°; C9-C10-C12-N13 -14°; C10-C12-N13-C14 -63°, 6.64
- 5: C5-C6-C7-O8 -87°; C6-C7-O8-H28 -58°; C6-C9-C10-O11 92°; C9-C10-C12-N13 63°; C10-C12-N13-C14 179°; hydrogen bond O8-H···N13 1.96 Å, 7.09

### C#Cc1snc([N+](=O)[O-])c1/C=N/c1cnccc1C=C

- 1: N5-C6-N7-O8 83°; C6-C10-C11-N12 5°; C11-N12-C13-C14 -43°; C17-C18-C19-C20 20°, 0.00
- 2: N5-C6-N7-O8 27°; C6-C10-C11-N12 -162°; C11-N12-C13-C14 -44°; C17-C18-C19-C20 19°, 0.51
- 3: N5-C6-N7-O8 13°; C6-C10-C11-N12 -149°; C11-N12-C13-C14 -126°; C17-C18-C19-C20 30°, 2.47

### C#Cc1snc([N+](=O)[O-])c1/C=N\c1cnccc1C=C

- 1: N5-C6-N7-O8 171°; C6-C10-C11-N12 -121°; C11-N12-C13-C14 -121°; C17-C18-C19-C20 32°, 0.00
- 2: N5-C6-N7-O8 -173°; C6-C10-C11-N12 -127°; C11-N12-C13-C14 53°; C17-C18-C19-C20 -20°, 0.85
- 3: N5-C6-N7-O8 -152°; C6-C10-C11-N12 79°; C11-N12-C13-C14 76°; C17-C18-C19-C20 -27°, 1.79